# Calculated electron affinities of radicals (gas phase, 298.15 K, ±1.8 kJ/mol)

{"radical": "[O]C=CC1CCC1", "anion": "[O-]C=CC1CCC1", "electron_affinity_kj_per_mol": 174}